# Electron affinities of radicals, calculated (isolated molecules, 298.15 K, ±2 kJ/mol)

radical: anion; electron affinity (kJ/mol)
[O]Nc1c[nH]c(Oc2cncnc2)c1: [O-]Nc1c[nH]c(Oc2cncnc2)c1; 82.7
O[N]c1c[nH]c(Oc2cncnc2)c1: O[N-]c1c[nH]c(Oc2cncnc2)c1; 104.0
[CH2]C(=O)OC(C)=N: [CH2-]C(=O)OC(C)=N; 223.2
CC(O)C(O)[CH]C(=O)O: CC(O)C(O)[CH-]C(=O)O; 231.8
ONC1=C[N]C(Oc2cncnc2)=C1: ONc1c[n-]c(Oc2cncnc2)c1; 241.8
C=CC[N]C(=O)NCC(C)(C)C: C=CC[N-]C(=O)NCC(C)(C)C; 242.2
C=CCNC(=O)[N]CC(C)(C)C: C=CCNC(=O)[N-]CC(C)(C)C; 245.3
[CH2]C(=O)NC=NC(=O)CB(O)O: [CH2-]C(=O)NC=NC(=O)CB(O)O; 278.0
CC(=O)NC=NC(=O)CB([O])O: CC(=O)NC=NC(=O)CB([O-])O; 313.5
C=C(C=CC(=O)OC)B([O])O: C=C(C=CC(=O)OC)B([O-])O; 341.0
CC(O)C(O)CC([O])=O: CC(O)C(O)CC(=O)[O-]; 391.2
[O]C(=O)OCCO: O=C([O-])OCCO; 394.3
CC(=O)[N]C=NC(=O)CB(O)O: CC(=O)[N-]C=NC(=O)CB(O)O; 396.0